Computed conformers (isolated molecules, atoms numbered as in the SMILES, hydrogens last, ±0.1 kcal/mol):

C=CS[C@@H](C=C)OC:

conformer: shape, ΔE (kcal/mol)
1: C1-C2-S3-C4 170°; C2-S3-C4-C5 -61°; S3-C4-C5-C6 123°; S3-C4-O7-C8 69°, 0.00
2: C1-C2-S3-C4 170°; C2-S3-C4-C5 -64°; S3-C4-C5-C6 -16°; S3-C4-O7-C8 67°, 1.18
3: C1-C2-S3-C4 155°; C2-S3-C4-C5 -65°; S3-C4-C5-C6 -112°; S3-C4-O7-C8 68°, 1.24
4: C1-C2-S3-C4 -162°; C2-S3-C4-C5 172°; S3-C4-C5-C6 -13°; S3-C4-O7-C8 -66°, 2.15

N#C[C@@H]1SC[C@@H](C(=O)O)[C@H]1S(N)(=O)=O:

1: C5-C6-C7-O8 149°; C6-C7-O9-H19 -178°; C6-C10-S11-N12 -99°; C10-S11-N12-H21 -76°; hydrogen bond N12-H···O8 2.10 Å, 0.00
2: C5-C6-C7-O8 24°; C6-C7-O9-H19 -174°; C6-C10-S11-N12 43°; C10-S11-N12-H21 -101°, 1.55
3: C5-C6-C7-O8 116°; C6-C7-O9-H19 -180°; C6-C10-S11-N12 102°; C10-S11-N12-H21 137°, 2.04
4: C5-C6-C7-O8 1°; C6-C7-O9-H19 -178°; C6-C10-S11-N12 -173°; C10-S11-N12-H21 -127°, 3.04
5: C5-C6-C7-O8 103°; C6-C7-O9-H19 179°; C6-C10-S11-N12 -139°; C10-S11-N12-H21 121°, 3.62

N#C[C@@H]1SC[C@H](C(=O)O)[C@@H]1S(N)(=O)=O:

1: C5-C6-C7-O8 -58°; C6-C7-O9-H19 180°; C6-C10-S11-N12 -70°; C10-S11-N12-H21 -73°; hydrogen bond N12-H···O8 2.01 Å, 0.00
2: C5-C6-C7-O8 2°; C6-C7-O9-H19 179°; C6-C10-S11-N12 167°; C10-S11-N12-H21 101°, 1.80
3: C5-C6-C7-O8 142°; C6-C7-O9-H19 -177°; C6-C10-S11-N12 -60°; C10-S11-N12-H21 104°, 2.03
4: C5-C6-C7-O8 173°; C6-C7-O9-H19 -179°; C6-C10-S11-N12 166°; C10-S11-N12-H21 102°, 2.41
5: C5-C6-C7-O8 150°; C6-C7-O9-H19 -173°; C6-C10-S11-N12 61°; C10-S11-N12-H21 134°; hydrogen bond N12-H···O8 2.22 Å, 3.35

N#C[C@@H]1SC[C@H](C(=O)O)[C@H]1S(N)(=O)=O:

1: C5-C6-C7-O8 -72°; C6-C7-O9-H19 -179°; C6-C10-S11-N12 -173°; C10-S11-N12-H21 -126°, 0.00
2: C5-C6-C7-O8 103°; C6-C7-O9-H19 180°; C6-C10-S11-N12 -171°; C10-S11-N12-H21 -112°, 1.16
3: C5-C6-C7-O8 -114°; C6-C7-O9-H19 -180°; C6-C10-S11-N12 -107°; C10-S11-N12-H21 84°, 1.21
4: C5-C6-C7-O8 -69°; C6-C7-O9-H19 -179°; C6-C10-S11-N12 64°; C10-S11-N12-H21 -111°, 1.28
5: C5-C6-C7-O8 123°; C6-C7-O9-H19 -179°; C6-C10-S11-N12 -65°; C10-S11-N12-H21 107°, 1.37

CC1=C[C@@H]1C=O:

1: C3-C4-C5-O6 153°, 0.00
2: C3-C4-C5-O6 -30°, 1.13

C=C/C=C\CO[C@@H](C=C)[C@@H]1CO1:

1: C1-C2-C3-C4 179°; C3-C4-C5-O6 114°; C4-C5-O6-C7 -74°; C5-O6-C7-C8 159°; O6-C7-C8-C9 0°, 0.00
2: C1-C2-C3-C4 178°; C3-C4-C5-O6 114°; C4-C5-O6-C7 -74°; C5-O6-C7-C8 156°; O6-C7-C8-C9 135°, 0.76
3: C1-C2-C3-C4 179°; C3-C4-C5-O6 133°; C4-C5-O6-C7 -175°; C5-O6-C7-C8 170°; O6-C7-C8-C9 3°, 1.74
4: C1-C2-C3-C4 -178°; C3-C4-C5-O6 -137°; C4-C5-O6-C7 -176°; C5-O6-C7-C8 170°; O6-C7-C8-C9 -131°, 1.95
5: C1-C2-C3-C4 178°; C3-C4-C5-O6 134°; C4-C5-O6-C7 -174°; C5-O6-C7-C8 82°; O6-C7-C8-C9 8°, 2.14